Calculated positions (Å) and forces (meV/Å, ±9), distorted molecules. Atoms in the order of the SMILES, hydrogens last

C=C/C=C(\CC#N)C(=O)OC(F)(F)F

Energy above the relaxed shape: 1305 meV

20
positions, forces
C -2.708 1.596 -1.263 174 -369 -89
C -1.631 1.545 -0.468 -1098 3361 1219
C -0.679 0.576 -0.351 -4181 -7031 -7292
C 0.382 0.303 0.268 4202 859 3607
C 0.854 1.371 1.227 695 42 597
C -0.037 1.513 2.381 150 -28 -82
N -0.760 1.630 3.275 -80 10 72
C 1.241 -0.893 0.207 -114 -367 -290
O 2.253 -1.051 0.827 -204 157 -54
O 0.739 -1.838 -0.669 -24 153 76
C 1.435 -3.008 -0.818 28 -50 -14
F 0.757 -3.736 -1.687 6 20 13
F 1.525 -3.680 0.316 -6 7 0
F 2.650 -2.805 -1.294 -5 9 0
H -3.382 2.439 -1.244 82 -15 54
H -2.935 0.788 -1.945 30 -47 -9
H -1.432 2.361 0.215 -502 560 -34
H -0.984 -0.399 -1.153 775 2635 2133
H 1.848 1.116 1.587 56 112 91
H 0.916 2.336 0.724 22 -18 3

C=C/C=C(/F)C(=O)C(=C)C

Energy above the relaxed shape: 2507 meV

19
positions, forces
C -2.415 0.418 -2.996 -4594 3443 3571
C -1.837 0.304 -1.801 5252 -3831 -5978
C -0.441 -0.455 -1.842 -6272 2748 -3691
C 0.301 -0.717 -0.891 3371 -441 8080
F 1.499 -1.300 -0.976 477 -630 -972
C 0.058 -0.360 0.576 -3914 1152 1897
O -1.155 -0.200 1.013 4182 -805 -1857
C 1.186 -0.018 1.565 -6820 -2654 680
C 2.301 0.290 1.077 4990 2400 376
C 0.696 -0.058 3.049 4247 2719 -3391
H -2.089 0.128 -3.900 1358 -1152 -2731
H -3.448 1.040 -2.982 2409 -1629 -292
H -2.176 0.593 -0.945 -2054 1757 4863
H -0.062 -0.770 -2.756 173 -301 -1931
H 2.601 0.403 0.082 -82 -306 -1380
H 3.020 0.700 1.765 534 -96 231
H -0.071 0.633 3.089 -1395 1329 695
H 1.621 0.188 3.565 -451 161 753
H 0.395 -0.986 3.224 -1410 -3861 1078

COc1cc(CCO)on1

Energy above the relaxed shape: 1499 meV

19
positions, forces
C -0.651 1.848 3.213 -2812 1640 -1801
O 0.321 1.669 2.207 1064 -680 -1353
C -0.007 0.982 1.050 -1435 2593 4657
C 0.754 0.752 -0.019 5927 15 -3082
C 0.021 0.123 -0.920 -4421 -26 2306
C 0.116 -0.511 -2.156 1394 -1275 -3615
C 0.175 -2.034 -2.090 2377 10 1639
O 1.430 -2.450 -1.286 -2517 405 -2080
O -1.309 0.007 -0.312 2477 -245 -2714
N -1.205 0.623 0.838 -3034 -84 2837
H -0.193 2.388 4.033 122 -172 -94
H -1.119 0.924 3.495 107 -515 348
H -1.569 2.494 2.770 2065 -1202 1028
H 1.829 0.968 -0.232 -1200 -98 633
H -0.642 -0.240 -2.905 -153 144 573
H 1.059 -0.199 -2.620 -7 -32 33
H 0.409 -2.438 -3.039 -191 -382 -955
H -0.744 -2.428 -1.674 82 -365 228
H 1.192 -2.109 -0.444 156 267 1409